Calculated geometry of CO[C@H]1C[C@H](OC(F)(F)F)[C@H]2C[C@H](C)CN[C@@H]21, C11H18F3NO2 (isolated molecules, Å, at the energy minimum)

35
CO[C@H]1C[C@H](OC(F)(F)F)[C@H]2C[C@H](C)CN[C@@H]21
O -1.25 1.03 2.16
H 1.68 1.87 1.37
H 4.06 -0.90 1.05
F -2.10 3.09 2.05
H -0.43 -1.94 -3.25
C 0.63 -0.08 -0.72
H 1.19 0.54 2.42
H 3.88 0.78 1.60
H 1.77 -1.07 0.80
N 0.62 -1.24 -1.59
C -2.18 -2.39 -1.25
H -0.73 -0.93 0.67
H -2.57 -0.82 -2.64
C -0.66 -0.01 0.08
H 0.74 0.86 -1.29
C -0.36 1.12 1.03
C -1.83 -1.04 -1.87
C -1.47 2.18 2.81
F -2.22 1.93 3.87
C -0.46 -1.09 -2.57
H -0.52 2.09 0.54
F -0.34 2.76 3.23
H -2.79 0.08 -0.29
H -1.41 -2.72 -0.56
C 4.00 0.14 0.72
H -1.81 1.06 -1.37
C 1.13 0.93 1.41
O 2.93 0.31 -0.19
H -3.12 -2.33 -0.71
C -1.86 0.10 -0.85
H -2.28 -3.15 -2.02
H -0.34 -0.18 -3.16
H 1.51 -1.31 -2.07
C 1.69 -0.07 0.36
H 4.91 0.41 0.20

Rotational constants (GHz): 0.564, 0.325, 0.225